# Geometry of O/C=C/C=C\C=C\c1ccncc1, C11H11NO (calculated, isolated molecules, Å, at the energy minimum)

24
O/C=C/C=C\C=C\c1ccncc1
H 0.326 1.697 1.684
C -3.527 0.103 -2.999
C -1.542 1.450 -0.185
H 1.459 -1.471 -0.193
C -0.423 0.579 0.081
C -2.476 1.268 -1.145
C 3.117 -1.867 1.088
H -3.263 2.010 -1.227
N 3.872 -1.553 2.147
C 2.006 -1.147 0.681
H 2.166 1.184 3.108
C 2.407 0.318 2.507
C 0.466 0.816 1.066
H -0.304 -0.300 -0.539
H -4.304 0.851 -3.070
H -2.985 -1.517 -3.832
C 3.504 -0.469 2.833
C -2.545 0.175 -2.088
O -3.690 -0.871 -3.926
H 3.423 -2.746 0.535
H 4.117 -0.217 3.688
H -1.630 2.324 0.449
H -1.793 -0.605 -2.063
C 1.620 -0.013 1.403

Rotational constants (GHz): 2.160, 0.255, 0.228